# Conformers (computed, isolated molecules, atoms numbered as in the SMILES, hydrogens last, ±0.4 kJ/mol)

## C#C/C=C\C(=O)CC(C)=O

conformer,shape,energy above the lowest (kJ/mol)
1,C3-C4-C5-O6 -176°; C4-C5-C7-C8 72°; C5-C7-C8-C9 -177°,0.0
2,C3-C4-C5-O6 179°; C4-C5-C7-C8 -178°; C5-C7-C8-C9 -74°,1.9
3,C3-C4-C5-O6 9°; C4-C5-C7-C8 -74°; C5-C7-C8-C9 -86°,4.4

## CC[C@@H]1CC[C@H](C(F)F)CC1

conformer,shape,energy above the lowest (kJ/mol)
1,C1-C2-C3-C4 -63°; C5-C6-C7-F8 59°; C2 on C3 axial; C7 on C6 equatorial,0.0
2,C1-C2-C3-C4 65°; C5-C6-C7-F8 -65°; C2 on C3 axial; C7 on C6 equatorial,16.5
3,C1-C2-C3-C4 -59°; C5-C6-C7-F8 -61°,17.2
4,C1-C2-C3-C4 -59°; C5-C6-C7-F8 63°,17.3
5,C1-C2-C3-C4 -71°; C5-C6-C7-F8 -70°,18.5

## CC[C@@H]1CC[C@@H](C(F)F)CC1

conformer,shape,energy above the lowest (kJ/mol)
1,C1-C2-C3-C4 -63°; C5-C6-C7-F8 59°; C2 on C3 equatorial; C7 on C6 equatorial,0.0
2,C1-C2-C3-C4 63°; C5-C6-C7-F8 59°; C2 on C3 equatorial; C7 on C6 equatorial,3.6
3,C1-C2-C3-C4 -178°; C5-C6-C7-F8 -63°,23.6
4,C1-C2-C3-C4 58°; C5-C6-C7-F8 -180°,28.1

## C#Cc1cnncc1/N=N/c1nnn(C#CC(F)(F)F)n1

conformer,shape,energy above the lowest (kJ/mol)
1,C7-C8-N9-N10 -19°; N9-N10-C11-N12 -1°,0.0
2,C7-C8-N9-N10 16°; N9-N10-C11-N12 -176°,1.8
3,C7-C8-N9-N10 -19°; N9-N10-C11-N12 173°,1.9

## CC(=O)O[C@H]1O[C@H]1CC#N

conformer,shape,energy above the lowest (kJ/mol)
1,C1-C2-O4-C5 -180°; C2-O4-C5-O6 97°; O6-C7-C8-C9 163°,0.0
2,C1-C2-O4-C5 -178°; C2-O4-C5-O6 97°; O6-C7-C8-C9 -83°,2.9
3,C1-C2-O4-C5 -178°; C2-O4-C5-O6 -156°; O6-C7-C8-C9 -83°,5.3
4,C1-C2-O4-C5 -172°; C2-O4-C5-O6 81°; O6-C7-C8-C9 30°,6.5

## CC(=O)O[C@H]1O[C@@H]1CC#N

conformer,shape,energy above the lowest (kJ/mol)
1,C1-C2-O4-C5 -178°; C2-O4-C5-O6 96°; O6-C7-C8-C9 -165°,0.0
2,C1-C2-O4-C5 -177°; C2-O4-C5-O6 96°; O6-C7-C8-C9 81°,2.6
3,C1-C2-O4-C5 -178°; C2-O4-C5-O6 -153°; O6-C7-C8-C9 -49°,3.1
4,C1-C2-O4-C5 -178°; C2-O4-C5-O6 -158°; O6-C7-C8-C9 81°,4.2
5,C1-C2-O4-C5 -178°; C2-O4-C5-O6 -180°; O6-C7-C8-C9 -169°,5.4